A distorted molecule: calculated positions (Å), relaxed positions (Å), forces (kcal/mol/Å, ±0.2) and work on the way back, half of force times distance (kcal/mol); atoms in the order of the SMILES, hydrogens last

# C#CC(=C)/C=C\C(=O)OC

atom	x (Å)	y (Å)	z (Å)	x0 (Å)	y0 (Å)	z0 (Å)	Fx (kcal/mol/Å)	Fy (kcal/mol/Å)	Fz (kcal/mol/Å)	work (kcal/mol)
C1	-1.694	1.264	-0.842	-1.694	1.264	-0.842	-1.0	0.1	-0.5	0.0
C2	-0.586	1.366	-0.374	-0.586	1.366	-0.374	-0.2	-3.1	2.2	0.0
C3	0.701	1.538	0.234	0.701	1.538	0.234	10.5	37.5	-25.1	0.0
C4	1.450	2.634	-0.181	1.475	2.579	-0.119	37.2	-103.6	111.1	6.8
C5	1.136	0.633	1.307	1.136	0.633	1.307	4.6	8.5	-2.7	0.0
C6	0.699	-0.603	1.576	0.699	-0.603	1.576	-1.0	-0.5	-0.8	0.0
C7	-0.287	-1.379	0.781	-0.287	-1.379	0.781	-0.2	-0.7	-0.7	0.0
O8	-1.266	-1.906	1.247	-1.266	-1.906	1.247	0.5	0.3	0.0	0.0
O9	0.079	-1.477	-0.504	0.079	-1.477	-0.504	-0.4	-0.1	0.3	0.0
C10	-0.863	-2.163	-1.332	-0.863	-2.163	-1.332	-0.2	0.2	0.3	0.0
H11	-2.668	1.177	-1.254	-2.668	1.177	-1.254	-0.3	0.1	-0.2	0.0
H12	2.425	2.744	0.369	2.425	2.744	0.369	-23.2	5.4	-20.1	0.0
H13	1.168	3.267	-0.891	1.168	3.267	-0.891	-26.6	55.9	-63.9	0.0
H14	1.885	1.053	1.967	1.885	1.053	1.967	0.0	-0.3	0.0	0.0
H15	1.058	-1.112	2.459	1.058	-1.112	2.459	0.0	0.2	0.2	0.0
H16	-1.006	-3.182	-0.980	-1.006	-3.182	-0.980	0.0	0.1	0.0	0.0
H17	-0.437	-2.153	-2.328	-0.437	-2.153	-2.328	0.1	-0.1	-0.2	0.0
H18	-1.818	-1.642	-1.317	-1.818	-1.642	-1.317	0.2	-0.1	0.0	0.0

Sum of the work: 6.8 kcal/mol. Energy above the relaxed shape: 6.4 kcal/mol